Conformers, calculated (gas phase, atoms numbered as in the SMILES, hydrogens last, from a machine-learned potential, ±0.1 kcal/mol):

**Br[C@@H](Cc1ccco1)c1ccco1**

conformer	shape	ΔE (kcal/mol)
1	Br1-C2-C3-C4 -177°; C2-C3-C4-C5 -108°; Br1-C2-C9-C10 106°	0.00
2	Br1-C2-C3-C4 -62°; C2-C3-C4-C5 121°; Br1-C2-C9-C10 105°	0.68
3	Br1-C2-C3-C4 -174°; C2-C3-C4-C5 97°; Br1-C2-C9-C10 110°	0.83
4	Br1-C2-C3-C4 -171°; C2-C3-C4-C5 -121°; Br1-C2-C9-C10 -100°	1.08
5	Br1-C2-C3-C4 -174°; C2-C3-C4-C5 76°; Br1-C2-C9-C10 -101°	1.44

**Br[C@@H](Cc1ccncc1)c1ccncc1**

conformer	shape	ΔE (kcal/mol)
1	Br1-C2-C3-C4 -174°; C2-C3-C4-C5 85°; Br1-C2-C10-C11 -55°	0.00
2	Br1-C2-C3-C4 -66°; C2-C3-C4-C5 106°; Br1-C2-C10-C11 -60°	0.98
3	Br1-C2-C3-C4 69°; C2-C3-C4-C5 -90°; Br1-C2-C10-C11 144°	0.99
4	Br1-C2-C3-C4 68°; C2-C3-C4-C5 92°; Br1-C2-C10-C11 137°	1.04

**BrCCBr**

conformer	shape	ΔE (kcal/mol)
1	Br1-C2-C3-Br4 -179°	0.00
2	Br1-C2-C3-Br4 68°	1.83

**BrCCC1CCC1**

conformer	shape	ΔE (kcal/mol)
1	Br1-C2-C3-C4 -66°; C2-C3-C4-C5 -169°	0.00
2	Br1-C2-C3-C4 -180°; C2-C3-C4-C5 69°	0.25
3	Br1-C2-C3-C4 -67°; C2-C3-C4-C5 81°	0.88
4	Br1-C2-C3-C4 -67°; C2-C3-C4-C5 -74°	0.95
5	Br1-C2-C3-C4 -179°; C2-C3-C4-C5 -54°	1.77